Calculated bond dissociation enthalpy by substituent (gas phase, 298.15 K, ±2 kJ/mol):

{"substituent": "H", "molecule": "CNC(=O)c1cccc(S(C)(=O)=O)c1", "product": "[CH3] + CS(=O)(=O)c1cccc(C([NH])=O)c1", "bond_dissociation_enthalpy_kj_per_mol": 395}
{"substituent": "ethyl", "molecule": "CCCNC(=O)c1cccc(S(C)(=O)=O)c1", "product": "[CH2]CC + CS(=O)(=O)c1cccc(C([NH])=O)c1", "bond_dissociation_enthalpy_kj_per_mol": 401}
{"substituent": "amino", "molecule": "CS(=O)(=O)c1cccc(C(=O)NCN)c1", "product": "CS(=O)(=O)c1cccc(C([NH])=O)c1 + [CH2]N", "bond_dissociation_enthalpy_kj_per_mol": 385}
{"substituent": "aminomethyl", "molecule": "CS(=O)(=O)c1cccc(C(=O)NCCN)c1", "product": "CS(=O)(=O)c1cccc(C([NH])=O)c1 + [CH2]CN", "bond_dissociation_enthalpy_kj_per_mol": 411}
{"substituent": "mercapto", "molecule": "CS(=O)(=O)c1cccc(C(=O)NCS)c1", "product": "CS(=O)(=O)c1cccc(C([NH])=O)c1 + [CH2]S", "bond_dissociation_enthalpy_kj_per_mol": 377}
{"substituent": "ethynyl", "molecule": "C#CCNC(=O)c1cccc(S(C)(=O)=O)c1", "product": "C#C[CH2] + CS(=O)(=O)c1cccc(C([NH])=O)c1", "bond_dissociation_enthalpy_kj_per_mol": 343}
{"substituent": "methoxy", "molecule": "COCNC(=O)c1cccc(S(C)(=O)=O)c1", "product": "[CH2]OC + CS(=O)(=O)c1cccc(C([NH])=O)c1", "bond_dissociation_enthalpy_kj_per_mol": 400}
{"substituent": "trifluoromethyl", "molecule": "CS(=O)(=O)c1cccc(C(=O)NCC(F)(F)F)c1", "product": "CS(=O)(=O)c1cccc(C([NH])=O)c1 + [CH2]C(F)(F)F", "bond_dissociation_enthalpy_kj_per_mol": 402}